Computed geometry (gas phase, Å, at the energy minimum):

CCO[C@H]1C[C@H](OC)CC[C@@H]1NO, C9H19NO3:

32
C9H19NO3
C -0.85 0.77 -3.84
C -0.40 -0.01 -2.63
O -0.64 0.79 -1.48
C -0.26 0.16 -0.26
C 1.23 0.36 0.01
C 1.63 -0.23 1.36
O 1.44 -1.64 1.42
C 2.31 -2.36 0.59
C 0.78 0.37 2.47
C -0.70 0.18 2.19
C -1.09 0.78 0.85
N -2.49 0.51 0.55
O -3.29 1.36 1.40
H -0.29 1.69 -3.93
H -0.69 0.18 -4.74
H -1.91 1.01 -3.76
H 0.67 -0.25 -2.70
H -0.94 -0.95 -2.54
H -0.49 -0.91 -0.31
H 1.82 -0.08 -0.79
H 1.44 1.43 0.02
H 2.69 -0.02 1.55
H 2.07 -2.24 -0.48
H 3.35 -2.06 0.75
H 2.20 -3.41 0.84
H 1.02 1.43 2.55
H 1.06 -0.10 3.42
H -1.30 0.65 2.97
H -0.95 -0.88 2.18
H -0.90 1.86 0.86
H -2.66 0.89 -0.38
H -3.85 0.73 1.85

Rotational constants (GHz): 0.806, 0.634, 0.397

CCO[C@H]1C[C@@H](OC)CC[C@H]1NO, C9H19NO3:

32
C9H19NO3
C -3.76 -0.55 1.52
C -2.56 -1.06 0.77
O -1.63 0.01 0.64
C -0.45 -0.34 -0.07
C 0.17 0.96 -0.55
C 1.44 0.70 -1.35
O 2.09 1.90 -1.74
C 1.40 2.62 -2.73
C 2.44 -0.09 -0.52
C 1.81 -1.38 -0.02
C 0.53 -1.16 0.78
N 0.84 -0.42 2.00
O -0.20 -0.67 2.96
H -3.48 -0.22 2.52
H -4.21 0.30 0.99
H -4.51 -1.33 1.61
H -2.10 -1.89 1.30
H -2.84 -1.41 -0.23
H -0.73 -0.95 -0.94
H 0.42 1.58 0.32
H -0.57 1.49 -1.15
H 1.19 0.13 -2.25
H 0.46 3.04 -2.36
H 2.04 3.43 -3.05
H 1.18 1.98 -3.60
H 3.32 -0.30 -1.12
H 2.75 0.54 0.32
H 2.52 -1.94 0.59
H 1.57 -2.03 -0.87
H 0.08 -2.12 1.03
H 1.64 -0.87 2.45
H -0.83 0.04 2.75

Rotational constants (GHz): 1.189, 0.483, 0.391

NC(=O)/C=C/C=C/C=C\c1ccc(F)cc1, C13H12FNO:

28
C13H12FNO
N -4.25 -0.16 4.54
C -3.70 -0.20 3.29
O -4.38 -0.31 2.29
C -2.22 -0.11 3.26
C -1.56 -0.15 2.10
C -0.13 -0.06 1.97
C 0.51 -0.09 0.78
C 1.94 -0.02 0.65
C 2.65 0.02 -0.49
C 2.12 0.10 -1.86
C 2.76 -0.61 -2.88
C 2.30 -0.57 -4.19
C 1.19 0.21 -4.47
F 0.74 0.25 -5.74
C 0.55 0.95 -3.50
C 1.02 0.90 -2.20
H -5.24 -0.27 4.62
H -3.69 -0.15 5.36
H -1.69 0.00 4.20
H -2.15 -0.26 1.19
H 0.45 0.06 2.88
H -0.09 -0.21 -0.12
H 2.50 -0.05 1.58
H 3.73 -0.03 -0.42
H 3.63 -1.21 -2.64
H 2.78 -1.13 -4.98
H -0.30 1.57 -3.77
H 0.55 1.50 -1.44

Rotational constants (GHz): 1.055, 0.161, 0.142

NC(=O)/C=C/C=C\C=C/c1ccc(F)cc1, C13H12FNO:

28
C13H12FNO
N -5.30 -3.21 -1.37
C -4.36 -2.24 -1.55
O -4.38 -1.49 -2.51
C -3.32 -2.19 -0.49
C -2.35 -1.26 -0.55
C -1.30 -1.14 0.43
C -0.32 -0.21 0.42
C -0.19 0.87 -0.54
C 0.85 1.72 -0.63
C 2.11 1.66 0.13
C 2.70 2.86 0.56
C 3.89 2.85 1.28
C 4.50 1.64 1.53
F 5.66 1.63 2.22
C 3.97 0.44 1.09
C 2.77 0.46 0.39
H -5.34 -3.75 -0.53
H -6.07 -3.25 -2.02
H -3.36 -2.90 0.32
H -2.38 -0.58 -1.40
H -1.31 -1.86 1.24
H 0.41 -0.25 1.22
H -1.03 1.04 -1.20
H 0.76 2.55 -1.32
H 2.21 3.80 0.35
H 4.34 3.77 1.63
H 4.50 -0.48 1.29
H 2.37 -0.47 0.01

Rotational constants (GHz): 2.114, 0.139, 0.133

Oc1cccc(S)c1, C6H6OS:

14
C6H6OS
O 1.81 1.15 1.43
C 0.97 0.51 0.57
C 1.42 -0.10 -0.60
C 0.50 -0.74 -1.42
C -0.85 -0.78 -1.09
C -1.28 -0.17 0.09
S -3.00 -0.26 0.47
C -0.37 0.47 0.92
H 2.71 1.10 1.09
H 2.46 -0.06 -0.86
H 0.84 -1.20 -2.33
H -1.56 -1.28 -1.74
H -2.95 0.42 1.61
H -0.69 0.95 1.84

Rotational constants (GHz): 3.459, 1.209, 0.896

COc1ccc(F)c2ccccc12, C11H9FO:

22
C11H9FO
C -0.23 -2.67 -2.09
O 0.44 -1.59 -1.46
C -0.30 -0.85 -0.59
C -1.62 -1.07 -0.30
C -2.29 -0.23 0.62
C -1.63 0.79 1.21
F -2.26 1.60 2.08
C -0.26 1.06 0.95
C 0.43 2.12 1.57
C 1.76 2.34 1.29
C 2.44 1.51 0.37
C 1.78 0.47 -0.24
C 0.42 0.22 0.03
H -0.59 -3.39 -1.36
H 0.51 -3.14 -2.74
H -1.07 -2.31 -2.69
H -2.17 -1.87 -0.76
H -3.34 -0.40 0.85
H -0.10 2.75 2.27
H 2.29 3.15 1.77
H 3.48 1.69 0.16
H 2.29 -0.17 -0.94

Rotational constants (GHz): 1.131, 0.774, 0.461